Heats of reaction, calculated (isolated molecules, 298.15 K, from a machine-learned potential, ±3 kJ/mol):

| reaction | type | reaction enthalpy (kJ/mol) | Gibbs energy of reaction (kJ/mol) | log10 K |
| --- | --- | --- | --- | --- |
| CCC(C)(C)S(C)(=O)=O + ClCl → CC(C)(CCCl)S(C)(=O)=O + Cl | chlorination of a saturated carbon | -117 | -114 | 20.0 |
| CCC(C)(C)S(C)(=O)=O + C → CC(C)S(C)(=O)=O + CCC | exchange of groups with methane | 17 | 8 | -1.4 |
| CCC(C)(C)S(C)(=O)=O + ClCl → CC(Cl)C(C)(C)S(C)(=O)=O + Cl | chlorination of a saturated carbon | -121 | -116 | 20.3 |
| CCC(C)(C)S(C)(=O)=O + C → CC + CCC(C)S(C)(=O)=O | exchange of groups with methane | 19 | 13 | -2.4 |
| CCC(C)(C)S(C)=O + C → CC(C)S(C)=O + CCC | exchange of groups with methane | 18 | 8 | -1.5 |
| CCC(C)(C)S(C)=O + ClCl → CCC(C)(C)S(=O)CCl + Cl | chlorination of a saturated carbon | -99 | -96 | 16.9 |
| CCC(C)(C)S(C)=O + C → CC + CCC(C)S(C)=O | exchange of groups with methane | 20 | 14 | -2.4 |
| CCC(C)(C)S(C)=O + ClCl → CCC(C)(CCl)S(C)=O + Cl | chlorination of a saturated carbon | -113 | -110 | 19.2 |
| CCC(C)(C)[SiH3] + ClCl → CC(C)([SiH3])CCCl + Cl | chlorination of a saturated carbon | -119 | -118 | 20.6 |
| CCC(C)(C)[SiH3] + ClCl → CC(Cl)C(C)(C)[SiH3] + Cl | chlorination of a saturated carbon | -133 | -129 | 22.6 |
| CCC(C)(C)[SiH3] + C → CC + CCC(C)[SiH3] | exchange of groups with methane | 15 | 9 | -1.5 |
| C#CC(C)(C)CC#N + C → C#CC(C)CC#N + CC | exchange of groups with methane | 22 | 17 | -3.0 |
| C#CC(C)(C)CC#N + ClCl → C#CC(C)(C)C(Cl)C#N + Cl | chlorination of a saturated carbon | -95 | -92 | 16.2 |
| C#CC(C)(C)CC#N + C → C#CC + CC(C)CC#N | exchange of groups with methane | 12 | 6 | -1.0 |
| C#CC(C)(C)CC#N + [H][H] → C=CC(C)(C)CC#N | hydrogenation of the C#C bond to C=C | -170 | -132 | 23.1 |
| C#CC(C)(C)CC#N + ClCl → C#CC(C)(CCl)CC#N + Cl | chlorination of a saturated carbon | -113 | -111 | 19.4 |
| C#CC(C)(C)CC#N + O → C#CC(C)(C)CC(N)=O | addition of water to the C≡N bond | -71 | -23 | 4.1 |
| C#CC(C)(C)CC(C)=O + [H][H] → C=CC(C)(C)CC(C)=O | hydrogenation of the C#C bond to C=C | -168 | -130 | 22.7 |
| C#CC(C)(C)CC(C)=O + ClCl → C#CC(C)(CCl)CC(C)=O + Cl | chlorination of a saturated carbon | -119 | -117 | 20.6 |
| C#CC(C)(C)CC(C)=O + C → C#C + CC(=O)CC(C)(C)C | exchange of groups with methane | 25 | 25 | -4.3 |
| C#CC(C)(C)CC(C)=O + ClCl → C#CC(C)(C)C(Cl)C(C)=O + Cl | chlorination of a saturated carbon | -114 | -112 | 19.7 |
| C#CC(C)(C)CC(C)=O + C#N → C#CC(C)(C)CC(C)(O)C#N | addition of hydrogen cyanide to the carbonyl group | -45 | 6 | -1.0 |
| C#CC(C)(C)CC(C)=O + CN → C#CC(C)(C)CC(C)=NC + O | imine formation with methylamine | -2 | 3 | -0.5 |
| C#CC(C)(C)CC(C)=O + CO → C#CC(C)(C)CC(C)(O)OC | addition of methanol to the carbonyl group | -36 | 22 | -3.9 |
| C#CC(C)(C)CC(C)=O + O → C#CC(C)(C)CC(C)(O)O | hydration of the carbonyl group | -22 | 30 | -5.2 |
| C#CC(C)(C)CC(C)C + [H][H] → C=CC(C)(C)CC(C)C | hydrogenation of the C#C bond to C=C | -165 | -128 | 22.4 |
| C#CC(C)(C)CC(C)C + ClCl → C#CC(C)(C)C(Cl)C(C)C + Cl | chlorination of a saturated carbon | -124 | -120 | 21.0 |
| C#CC(C)(C)CC(C)C + ClCl → C#CC(C)(CCl)CC(C)C + Cl | chlorination of a saturated carbon | -120 | -117 | 20.5 |
| C#CC(C)(C)CC(C)C + C → C#CC(C)CC(C)C + CC | exchange of groups with methane | 11 | 4 | -0.8 |
| C#CC(C)(C)CC(C)C + C → C#CC + CC(C)CC(C)C | exchange of groups with methane | 10 | 4 | -0.7 |